Deprotonation enthalpy by substituent, computed (isolated molecules, 298.15 K, machine-learned potential, ±0.5 kcal/mol)

substituent: molecule | product | deprotonation enthalpy (kcal/mol)
- hydroxy: O=C(CO)NCC1CC1 | O=C(CO)[N-]CC1CC1 | 349.4
- methoxycarbonyl: COC(=O)CC(=O)NCC1CC1 | COC(=O)CC(=O)[N-]CC1CC1 | 354.8
- carboxy: O=C(O)CC(=O)NCC1CC1 | O=C(O)CC(=O)[N-]CC1CC1 | 336.3
- ethyl: CCCC(=O)NCC1CC1 | CCCC(=O)[N-]CC1CC1 | 358.9
- methylthio: CSCC(=O)NCC1CC1 | CSCC(=O)[N-]CC1CC1 | 355.3
- acetyl: CC(=O)CC(=O)NCC1CC1 | CC(=O)CC(=O)[N-]CC1CC1 | 351.5
- formyl: O=CCC(=O)NCC1CC1 | O=CCC(=O)[N-]CC1CC1 | 350.1
- carbamoyl: NC(=O)CC(=O)NCC1CC1 | NC(=O)CC(=O)[N-]CC1CC1 | 346.0

- 2-thienyl: O=C1CCC(c2cccs2)N1 | O=C1CCC(c2cccs2)[N-]1 | 354.9
- fluoromethyl: O=C1CCC(CF)N1 | O=C1CCC(CF)[N-]1 | 355.6
- methyl: CC1CCC(=O)N1 | CC1CCC(=O)[N-]1 | 361.5
- difluoromethyl: O=C1CCC(C(F)F)N1 | O=C1CCC(C(F)F)[N-]1 | 353.1
- isopropenyl: C=C(C)C1CCC(=O)N1 | C=C(C)C1CCC(=O)[N-]1 | 358.7
- 4-methylphenyl: Cc1ccc(C2CCC(=O)N2)cc1 | Cc1ccc(C2CCC(=O)[N-]2)cc1 | 357.4
- fluoro: O=C1CCC(F)N1 | O=C1CCC(F)[N-]1 | 353.5
- 2-furyl: O=C1CCC(c2ccco2)N1 | O=C1CCC(c2ccco2)[N-]1 | 356.3